Reaction enthalpies from bond strengths (computed, isolated molecules, 298.15 K, bond dissociation enthalpies in kJ/mol, from a machine-learned potential, ±2 kJ/mol):

C=CCNC(=O)C(N)N + S -> C=CCS + NC(=O)C(N)N: ΔH -1.3 kJ/mol
  broken: C-N in C=CCNC(=O)C(N)N 353.4, S-H in S 380.5
  formed: C-S in C=CCS 252.7, N-H in NC(=O)C(N)N 482.5

C=CCNC(=O)C(N)O + F -> C=CF + CNC(=O)C(N)O: ΔH 50.4 kJ/mol
  broken: C-C in C=CCNC(=O)C(N)O 391.4, F-H in F 570.3
  formed: C-F in C=CF 519.4, C-H in CNC(=O)C(N)O 391.9

C=CCNC(=O)C(N)OC(C)=O + S -> CC(=O)OS + C=CCNC(=O)CN: ΔH 98.0 kJ/mol
  broken: O-C in C=CCNC(=O)C(N)OC(C)=O 338.7, S-H in S 380.5
  formed: O-S in CC(=O)OS 255.4, C-H in C=CCNC(=O)CN 365.8